Computed positions (Å) and forces (eV/Å, ±0.009), a distorted molecule. Atoms in the order of the SMILES, hydrogens last

## C=C[C@H](OC/C=C\[SiH3])c1ccc([N+](=O)[O-])cc1

Energy above the relaxed shape: 0.35 eV

atom x y z Fx Fy Fz
C1 -1.69 2.38 -0.95 0.03 -0.04 0.05
C2 -0.94 2.27 0.14 -0.02 0.03 -0.05
C3 -0.60 0.98 0.83 0.02 -0.01 0.03
O4 0.81 1.00 1.05 -0.03 0.00 -0.02
C5 1.26 0.03 1.96 0.02 0.02 -0.01
C6 2.75 0.08 2.04 0.02 -0.01 0.00
C7 3.55 0.86 1.30 -0.05 -0.01 0.01
Si8 3.09 2.11 -0.01 0.02 0.02 0.02
C9 -1.02 -0.25 0.07 0.01 0.03 0.01
C10 -2.20 -0.91 0.39 -0.02 -0.05 -0.04
C11 -2.61 -2.02 -0.33 -0.01 0.06 0.07
C12 -1.82 -2.46 -1.38 -0.38 -0.34 0.00
N13 -2.24 -3.64 -2.14 -3.06 -1.77 0.80
O14 -1.52 -4.01 -3.06 -0.73 -0.02 0.57
O15 -3.38 -4.24 -1.78 4.15 2.15 -1.34
C16 -0.63 -1.82 -1.73 0.02 -0.03 -0.04
C17 -0.24 -0.71 -1.00 0.00 -0.02 -0.02
H18 -2.12 1.52 -1.44 -0.01 0.00 -0.01
H19 -1.90 3.36 -1.37 -0.01 0.03 -0.01
H20 -0.51 3.15 0.61 0.00 -0.01 0.01
H21 -1.09 0.97 1.81 0.00 0.00 -0.01
H22 0.94 -0.97 1.65 0.00 -0.01 0.00
H23 0.82 0.22 2.95 0.00 0.00 0.00
H24 3.18 -0.61 2.76 0.00 0.01 0.00
H25 4.61 0.75 1.49 0.02 0.00 0.00
H26 2.32 3.26 0.50 0.00 -0.01 0.00
H27 2.41 1.51 -1.17 -0.01 -0.01 -0.01
H28 4.39 2.64 -0.51 -0.01 -0.01 0.00
H29 -2.80 -0.56 1.22 0.00 0.00 0.00
H30 -3.52 -2.55 -0.09 0.00 -0.02 -0.02
H31 -0.05 -2.20 -2.55 0.02 0.01 -0.01
H32 0.68 -0.19 -1.24 -0.01 -0.01 0.00

Bond to hydrogen, length, relaxed length, force on H away from its neighbour:
C1–H18 1.08 1.08 0.01
C1–H19 1.09 1.09 0.03
C2–H20 1.09 1.09 0.00
C3–H21 1.10 1.10 -0.01
C5–H22 1.09 1.09 0.01
C5–H23 1.10 1.10 0.00
C6–H24 1.09 1.09 -0.01
C7–H25 1.08 1.08 0.02
Si8–H26 1.47 1.47 -0.01
Si8–H27 1.47 1.47 0.02
Si8–H28 1.49 1.49 -0.01
C10–H29 1.08 1.08 0.00
C11–H30 1.08 1.08 0.01
C16–H31 1.07 1.07 0.01
C17–H32 1.08 1.08 -0.01